Isomers of C7H5N5S, calculated (gas phase, 298.15 K, machine-learned potential, ±0.2 kcal/mol):

| isomer | enthalpy above the lowest of these (kcal/mol) |
| --- | --- |
| C(=N\c1nncs1)/c1cnccn1 | 0.0 |
| C(=N/c1nncs1)/c1cnccn1 | 5.9 |